Enthalpies of isomers, computed (gas phase, 298.15 K)

C13H20N2O (±3 kJ/mol)

isomer,relative enthalpy (kJ/mol)
CC(C)(C)CNC(=O)NCc1ccccc1,0
CN(C)CN(C)C(=O)CCc1ccccc1,110
c1n[nH]cc1O[C@H]1CC[C@@H]2CCCC[C@H]2C1,137

C16H25F3N2O2 (±1.4 kJ/mol)

isomer,relative enthalpy (kJ/mol)
O=C[C@H]1C[C@H](O[C@@H]2CNC[C@@H]3CCCC[C@H]3C2)[C@@H](C(F)(F)F)N1,0
O=C[C@H]1C[C@H](O[C@H]2CNC[C@@H]3CCCC[C@H]3C2)[C@@H](C(F)(F)F)N1,2
O=C[C@H]1C[C@H](O[C@H]2CNC[C@H]3CCCC[C@H]3C2)[C@H](C(F)(F)F)N1,3
O=C[C@H]1C[C@H](O[C@@H]2CNC[C@@H]3CCCC[C@H]3C2)[C@H](C(F)(F)F)N1,10